Bond dissociation enthalpy by substituent (computed, gas phase, 298.15 K, from a machine-learned potential, ±0.02 eV)

substituent: molecule, product, bond dissociation enthalpy (eV)
- vinyl: C=CCOC(=O)NC[N+](=O)[O-], [CH2]C=C + [O]C(=O)NC[N+](=O)[O-], 3.338
- ethynyl: C#CCOC(=O)NC[N+](=O)[O-], C#C[CH2] + [O]C(=O)NC[N+](=O)[O-], 3.345
- cyano: N#CCOC(=O)NC[N+](=O)[O-], [CH2]C#N + [O]C(=O)NC[N+](=O)[O-], 3.410
- phenyl: O=C(NC[N+](=O)[O-])OCc1ccccc1, [O]C(=O)NC[N+](=O)[O-] + [CH2]c1ccccc1, 3.455
- formyl: O=CCOC(=O)NC[N+](=O)[O-], [CH2]C=O + [O]C(=O)NC[N+](=O)[O-], 3.586
- methylthio: CSCOC(=O)NC[N+](=O)[O-], [CH2]SC + [O]C(=O)NC[N+](=O)[O-], 3.612
- acetyl: CC(=O)COC(=O)NC[N+](=O)[O-], [CH2]C(C)=O + [O]C(=O)NC[N+](=O)[O-], 3.686
- carboxy: O=C(O)COC(=O)NC[N+](=O)[O-], [CH2]C(=O)O + [O]C(=O)NC[N+](=O)[O-], 3.709
- methoxycarbonyl: COC(=O)COC(=O)NC[N+](=O)[O-], [CH2]C(=O)OC + [O]C(=O)NC[N+](=O)[O-], 3.728
- mercapto: O=C(NC[N+](=O)[O-])OCS, [O]C(=O)NC[N+](=O)[O-] + [CH2]S, 3.732
- chloro: O=C(NC[N+](=O)[O-])OCCl, [O]C(=O)NC[N+](=O)[O-] + [CH2]Cl, 3.787
- carbamoyl: NC(=O)COC(=O)NC[N+](=O)[O-], [CH2]C(N)=O + [O]C(=O)NC[N+](=O)[O-], 3.832
- dimethylamino: CN(C)COC(=O)NC[N+](=O)[O-], [CH2]N(C)C + [O]C(=O)NC[N+](=O)[O-], 3.858
- bromo: O=C(NC[N+](=O)[O-])OCBr, [O]C(=O)NC[N+](=O)[O-] + [CH2]Br, 3.870
- nitro: O=C(NC[N+](=O)[O-])OC[N+](=O)[O-], [O]C(=O)NC[N+](=O)[O-] + [CH2][N+](=O)[O-], 3.894
- trifluoromethyl: O=C(NC[N+](=O)[O-])OCC(F)(F)F, [O]C(=O)NC[N+](=O)[O-] + [CH2]C(F)(F)F, 3.907
- acetamido: CC(=O)NCOC(=O)NC[N+](=O)[O-], [CH2]NC(C)=O + [O]C(=O)NC[N+](=O)[O-], 3.908
- cyclopropyl: O=C(NC[N+](=O)[O-])OCC1CC1, [O]C(=O)NC[N+](=O)[O-] + [CH2]C1CC1, 3.918
- amino: NCOC(=O)NC[N+](=O)[O-], [CH2]N + [O]C(=O)NC[N+](=O)[O-], 3.921
- H: COC(=O)NC[N+](=O)[O-], [CH3] + [O]C(=O)NC[N+](=O)[O-], 3.926
- methylsulfonyl: CS(=O)(=O)COC(=O)NC[N+](=O)[O-], [CH2]S(C)(=O)=O + [O]C(=O)NC[N+](=O)[O-], 3.948
- methyl: CCOC(=O)NC[N+](=O)[O-], [CH2]C + [O]C(=O)NC[N+](=O)[O-], 4.022
- ethyl: CCCOC(=O)NC[N+](=O)[O-], [CH2]CC + [O]C(=O)NC[N+](=O)[O-], 4.033
- methoxy: COCOC(=O)NC[N+](=O)[O-], [CH2]OC + [O]C(=O)NC[N+](=O)[O-], 4.034
- acetoxy: CC(=O)OCOC(=O)NC[N+](=O)[O-], [CH2]OC(C)=O + [O]C(=O)NC[N+](=O)[O-], 4.048
- hydroxymethyl: O=C(NC[N+](=O)[O-])OCCO, [O]C(=O)NC[N+](=O)[O-] + [CH2]CO, 4.048
- isopropyl: CC(C)COC(=O)NC[N+](=O)[O-], [CH2]C(C)C + [O]C(=O)NC[N+](=O)[O-], 4.054
- aminomethyl: NCCOC(=O)NC[N+](=O)[O-], [CH2]CN + [O]C(=O)NC[N+](=O)[O-], 4.060
- benzyl: O=C(NC[N+](=O)[O-])OCCc1ccccc1, [O]C(=O)NC[N+](=O)[O-] + [CH2]Cc1ccccc1, 4.064
- tert-butyl: CC(C)(C)COC(=O)NC[N+](=O)[O-], [CH2]C(C)(C)C + [O]C(=O)NC[N+](=O)[O-], 4.084
- hydroxy: O=C(NC[N+](=O)[O-])OCO, [O]C(=O)NC[N+](=O)[O-] + [CH2]O, 4.172
- fluoro: O=C(NC[N+](=O)[O-])OCF, [O]C(=O)NC[N+](=O)[O-] + [CH2]F, 4.198

- H: CSCNc1ccccc1, CSCNc1[c]cccc1 + [H], 4.857
- ethyl: CCc1cccc(NCSC)c1, CCc1cc[c]c(NCSC)c1 + [H], 4.876
- acetyl: CSCNc1cccc(C(C)=O)c1, CSCNc1[c]ccc(C(C)=O)c1 + [H], 4.879
- formyl: CSCNc1cccc(C=O)c1, CSCNc1[c]ccc(C=O)c1 + [H], 4.879
- carboxy: CSCNc1cccc(C(=O)O)c1, CSCNc1[c]ccc(C(=O)O)c1 + [H], 4.881
- cyclopropyl: CSCNc1cccc(C2CC2)c1, CSCNc1[c]ccc(C2CC2)c1 + [H], 4.882
- hydroxymethyl: CSCNc1cccc(CO)c1, CSCNc1[c]ccc(CO)c1 + [H], 4.883
- isopropyl: CSCNc1cccc(C(C)C)c1, CSCNc1[c]ccc(C(C)C)c1 + [H], 4.884
- ethynyl: C#Cc1cccc(NCSC)c1, C#Cc1cc[c]c(NCSC)c1 + [H], 4.885
- cyano: CSCNc1cccc(C#N)c1, CSCNc1[c]ccc(C#N)c1 + [H], 4.886
- carbamoyl: CSCNc1cccc(C(N)=O)c1, CSCNc1[c]ccc(C(N)=O)c1 + [H], 4.886
- phenyl: CSCNc1cccc(-c2ccccc2)c1, CSCNc1[c]ccc(-c2ccccc2)c1 + [H], 4.888
- trifluoromethyl: CSCNc1cccc(C(F)(F)F)c1, CSCNc1[c]ccc(C(F)(F)F)c1 + [H], 4.889
- methyl: CSCNc1cccc(C)c1, CSCNc1[c]ccc(C)c1 + [H], 4.897
- tert-butyl: CSCNc1cccc(C(C)(C)C)c1, CSCNc1[c]ccc(C(C)(C)C)c1 + [H], 4.898
- methylsulfonyl: CSCNc1cccc(S(C)(=O)=O)c1, CSCNc1[c]ccc(S(C)(=O)=O)c1 + [H], 4.899
- nitro: CSCNc1cccc([N+](=O)[O-])c1, CSCNc1[c]ccc([N+](=O)[O-])c1 + [H], 4.899
- mercapto: CSCNc1cccc(S)c1, CSCNc1[c]ccc(S)c1 + [H], 4.899
- bromo: CSCNc1cccc(Br)c1, CSCNc1[c]ccc(Br)c1 + [H], 4.901
- chloro: CSCNc1cccc(Cl)c1, CSCNc1[c]ccc(Cl)c1 + [H], 4.902
- methoxycarbonyl: COC(=O)c1cccc(NCSC)c1, COC(=O)c1cc[c]c(NCSC)c1 + [H], 4.904
- acetamido: CSCNc1cccc(NC(C)=O)c1, CSCNc1[c]ccc(NC(C)=O)c1 + [H], 4.909
- methoxy: COc1cccc(NCSC)c1, COc1cc[c]c(NCSC)c1 + [H], 4.913
- aminomethyl: CSCNc1cccc(CN)c1, CSCNc1[c]ccc(CN)c1 + [H], 4.914
- vinyl: C=Cc1cccc(NCSC)c1, C=Cc1cc[c]c(NCSC)c1 + [H], 4.915
- fluoro: CSCNc1cccc(F)c1, CSCNc1[c]ccc(F)c1 + [H], 4.916
- benzyl: CSCNc1cccc(Cc2ccccc2)c1, CSCNc1[c]ccc(Cc2ccccc2)c1 + [H], 4.918
- hydroxy: CSCNc1cccc(O)c1, CSCNc1[c]ccc(O)c1 + [H], 4.921
- methylthio: CSCNc1cccc(SC)c1, CSCNc1[c]ccc(SC)c1 + [H], 4.932
- amino: CSCNc1cccc(N)c1, CSCNc1[c]ccc(N)c1 + [H], 4.934
- acetoxy: CSCNc1cccc(OC(C)=O)c1, CSCNc1[c]ccc(OC(C)=O)c1 + [H], 4.939
- dimethylamino: CSCNc1cccc(N(C)C)c1, CSCNc1[c]ccc(N(C)C)c1 + [H], 4.939

- trifluoromethyl: O=C(O)CC(Cl)CC(F)(F)F, O=C(O)C[CH]CC(F)(F)F + [Cl], 3.556
- dimethylphosphino: CP(C)CC(Cl)CC(=O)O, CP(C)C[CH]CC(=O)O + [Cl], 3.570
- 2-oxopropyl: CC(=O)CCC(Cl)CC(=O)O, CC(=O)CC[CH]CC(=O)O + [Cl], 3.618
- 2-hydroxyethyl: O=C(O)CC(Cl)CCCO, O=C(O)C[CH]CCCO + [Cl], 3.624
- carboxy: O=C(O)CC(Cl)CC(=O)O, O=C(O)C[CH]CC(=O)O + [Cl], 3.638
- 4-pyridyl: O=C(O)CC(Cl)Cc1ccncc1, O=C(O)C[CH]Cc1ccncc1 + [Cl], 3.655
- H: CC(Cl)CC(=O)O, C[CH]CC(=O)O + [Cl], 3.669
- methyl: CCC(Cl)CC(=O)O, CC[CH]CC(=O)O + [Cl], 3.689
- vinyl: C=CCC(Cl)CC(=O)O, C=CC[CH]CC(=O)O + [Cl], 3.696